**Computed reaction energies (isolated molecules, 298.15 K, machine-learned potential, ±3 kJ/mol)**

reaction	type	reaction enthalpy (kJ/mol)	ΔG (kJ/mol)
C#CNC(=O)NOC(C)=O + water, O ⇌ C#CNC(=O)O + CC(=O)ON	hydrolysis of the C(=O)-N bond	1	-7
C=C(C)NC(=O)NC(N)=O + water, O ⇌ CC(C)(O)NC(=O)NC(N)=O	addition of water to the C=C bond	-69	-18
C=C(C)NC(=O)NS(C)=O + bromine, BrBr ⇌ CS(=O)NC(=O)NC(C)(Br)CBr	addition of bromine to the C=C bond	-102	-51
C=CCNC(=O)NC1CO1 + hydrogen chloride, Cl ⇌ CC(Cl)CNC(=O)NC1CO1	addition of hydrogen chloride to the C=C bond	-81	-35
C=CCNC(=O)NCC#N + hydrogen bromide, Br ⇌ N#CCNC(=O)NCCCBr	addition of hydrogen bromide to the C=C bond	-78	-31
C=CCNC(=O)NCF + chlorine, ClCl ⇌ C=CC(Cl)NC(=O)NCF + hydrogen chloride, Cl	chlorination of a saturated carbon	-124	-122
C=CCNC(=O)NCc1ccccc1 + chlorine, ClCl ⇌ C=CCNC(=O)NCc1ccc(Cl)cc1 + hydrogen chloride, Cl	chlorination of the aromatic ring	-124	-121
C=CCNC(=O)NS(C)(=O)=O + hydrogen chloride, Cl ⇌ CS(=O)(=O)NC(=O)NCCCCl	addition of hydrogen chloride to the C=C bond	-69	-22
C=CCNC(N)=O + hydrogen, [H][H] ⇌ CCCNC(N)=O	hydrogenation of the C=C bond	-129	-93
C=CNC(=O)NBr + hydrogen chloride, Cl ⇌ O=C(NBr)NCCCl	addition of hydrogen chloride to the C=C bond	-52	-7
C=CNC(=O)NC#N + water, O ⇌ C=CNC(=O)NC(N)=O	addition of water to the C≡N bond	-145	-95
C=CNC(=O)NCC(=O)O + hydrogen chloride, Cl ⇌ O=C(O)CNC(=O)NCCCl	addition of hydrogen chloride to the C=C bond	-52	-6